Heats of reaction (calculated, gas phase, 298.15 K, from a machine-learned potential, ±0.7 kcal/mol)

{"reaction": "CC(C)(C)c1cccc(F)c1 + O[N+](=O)[O-] (nitric acid) = CC(C)(C)c1cccc(F)c1[N+](=O)[O-] + O (water)", "type": "nitration of the aromatic ring with nitric acid", "heat_of_reaction_kcal_per_mol": -19.6, "gibbs_energy_of_reaction_kcal_per_mol": -18.1}
{"reaction": "CC(C)(C)c1cccc(F)c1 + ClCl (chlorine) = CC(C)(C)c1ccc(Cl)c(F)c1 + Cl (hydrogen chloride)", "type": "chlorination of the aromatic ring", "heat_of_reaction_kcal_per_mol": -26.8, "gibbs_energy_of_reaction_kcal_per_mol": -26.4}
{"reaction": "CC(C)(C)c1cccc(F)c1 + C (methane) = CC(C)C (isobutane) + Cc1cccc(F)c1", "type": "exchange of groups with methane", "heat_of_reaction_kcal_per_mol": 3.1, "gibbs_energy_of_reaction_kcal_per_mol": 0.2}
{"reaction": "CC(C)(C)c1cccc(F)c1 + O[N+](=O)[O-] (nitric acid) = CC(C)(C)c1cc(F)ccc1[N+](=O)[O-] + O (water)", "type": "nitration of the aromatic ring with nitric acid", "heat_of_reaction_kcal_per_mol": -23.0, "gibbs_energy_of_reaction_kcal_per_mol": -21.6}
{"reaction": "CC(C)(C)c1cccc(F)c1 + ClCl (chlorine) = CC(C)(C)c1cc(F)cc(Cl)c1 + Cl (hydrogen chloride)", "type": "chlorination of the aromatic ring", "heat_of_reaction_kcal_per_mol": -29.1, "gibbs_energy_of_reaction_kcal_per_mol": -28.5}
{"reaction": "CC(C)(C)c1cccc(F)c1 + ClCl (chlorine) = CC(C)(CCl)c1cccc(F)c1 + Cl (hydrogen chloride)", "type": "chlorination of a saturated carbon", "heat_of_reaction_kcal_per_mol": -28.3, "gibbs_energy_of_reaction_kcal_per_mol": -27.7}
{"reaction": "CC(C)(C)c1cccc(N)c1 + ClCl (chlorine) = CC(C)(C)c1cc(N)ccc1Cl + Cl (hydrogen chloride)", "type": "chlorination of the aromatic ring", "heat_of_reaction_kcal_per_mol": -26.0, "gibbs_energy_of_reaction_kcal_per_mol": -25.2}
{"reaction": "CC(C)(C)c1cccc(N)c1 + O[N+](=O)[O-] (nitric acid) = CC(C)(C)c1cc(N)ccc1[N+](=O)[O-] + O (water)", "type": "nitration of the aromatic ring with nitric acid", "heat_of_reaction_kcal_per_mol": -24.9, "gibbs_energy_of_reaction_kcal_per_mol": -23.3}
{"reaction": "CC(C)(C)c1cccc(N)c1 + ClCl (chlorine) = CC(C)(C)c1cccc(N)c1Cl + Cl (hydrogen chloride)", "type": "chlorination of the aromatic ring", "heat_of_reaction_kcal_per_mol": -26.7, "gibbs_energy_of_reaction_kcal_per_mol": -25.7}
{"reaction": "CC(C)(C)c1cccc(N)c1 + C (methane) = CC (ethane) + CC(C)c1cccc(N)c1", "type": "exchange of groups with methane", "heat_of_reaction_kcal_per_mol": 3.7, "gibbs_energy_of_reaction_kcal_per_mol": 2.0}
{"reaction": "CC(C)(C)c1cccc(N)c1 + O[N+](=O)[O-] (nitric acid) = CC(C)(C)c1cccc(N)c1[N+](=O)[O-] + O (water)", "type": "nitration of the aromatic ring with nitric acid", "heat_of_reaction_kcal_per_mol": -24.6, "gibbs_energy_of_reaction_kcal_per_mol": -22.6}
{"reaction": "CC(C)(C)c1cccc(N)c1 + C (methane) = CC(C)C (isobutane) + Cc1cccc(N)c1", "type": "exchange of groups with methane", "heat_of_reaction_kcal_per_mol": 2.9, "gibbs_energy_of_reaction_kcal_per_mol": 0.0}
{"reaction": "CC(C)(C)c1cccc(N)c1 + ClCl (chlorine) = CC(C)(CCl)c1cccc(N)c1 + Cl (hydrogen chloride)", "type": "chlorination of a saturated carbon", "heat_of_reaction_kcal_per_mol": -28.8, "gibbs_energy_of_reaction_kcal_per_mol": -28.2}
{"reaction": "CC(C)c1cccc(-c2ccc(Cl)cc2)c1 + C (methane) = CCC (propane) + Cc1cccc(-c2ccc(Cl)cc2)c1", "type": "exchange of groups with methane", "heat_of_reaction_kcal_per_mol": 3.9, "gibbs_energy_of_reaction_kcal_per_mol": 1.2}
{"reaction": "CC(C)c1cccc(-c2ccc(Cl)cc2)c1 + ClCl (chlorine) = CC(C)c1ccc(Cl)c(-c2ccc(Cl)cc2)c1 + Cl (hydrogen chloride)", "type": "chlorination of the aromatic ring", "heat_of_reaction_kcal_per_mol": -27.8, "gibbs_energy_of_reaction_kcal_per_mol": -27.1}
{"reaction": "CC(C)c1cccc(-c2ccc(Cl)cc2)c1 + ClCl (chlorine) = CC(CCl)c1cccc(-c2ccc(Cl)cc2)c1 + Cl (hydrogen chloride)", "type": "chlorination of a saturated carbon", "heat_of_reaction_kcal_per_mol": -28.8, "gibbs_energy_of_reaction_kcal_per_mol": -28.0}
{"reaction": "CC(C)c1cccc(-c2ccc(Cl)cc2)c1 + C (methane) = CC (ethane) + CCc1cccc(-c2ccc(Cl)cc2)c1", "type": "exchange of groups with methane", "heat_of_reaction_kcal_per_mol": 3.8, "gibbs_energy_of_reaction_kcal_per_mol": 2.6}
{"reaction": "CC(C)c1cccc(-c2ccc(Cl)cc2)c1 + O[N+](=O)[O-] (nitric acid) = CC(C)c1cccc(-c2ccc(Cl)c([N+](=O)[O-])c2)c1 + O (water)", "type": "nitration of the aromatic ring with nitric acid", "heat_of_reaction_kcal_per_mol": -23.6, "gibbs_energy_of_reaction_kcal_per_mol": -22.0}
{"reaction": "CC(C)c1cccc(-c2ccc(Cl)cc2)c1 + O[N+](=O)[O-] (nitric acid) = CC(C)c1cc(-c2ccc(Cl)cc2)ccc1[N+](=O)[O-] + O (water)", "type": "nitration of the aromatic ring with nitric acid", "heat_of_reaction_kcal_per_mol": -27.6, "gibbs_energy_of_reaction_kcal_per_mol": -25.8}
{"reaction": "CC(C)c1cccc(-c2ccc(Cl)cc2)c1 + ClCl (chlorine) = CC(C)(Cl)c1cccc(-c2ccc(Cl)cc2)c1 + Cl (hydrogen chloride)", "type": "chlorination of a saturated carbon", "heat_of_reaction_kcal_per_mol": -31.2, "gibbs_energy_of_reaction_kcal_per_mol": -29.8}
{"reaction": "CC(C)c1cccc(-c2ccc(Cl)cc2)c1 + ClCl (chlorine) = CC(C)c1cccc(-c2ccc(Cl)c(Cl)c2)c1 + Cl (hydrogen chloride)", "type": "chlorination of the aromatic ring", "heat_of_reaction_kcal_per_mol": -27.3, "gibbs_energy_of_reaction_kcal_per_mol": -26.5}
{"reaction": "CC(C)c1cccc(-c2ccccc2)c1 + O[N+](=O)[O-] (nitric acid) = CC(C)c1cccc(-c2ccc([N+](=O)[O-])cc2)c1 + O (water)", "type": "nitration of the aromatic ring with nitric acid", "heat_of_reaction_kcal_per_mol": -31.0, "gibbs_energy_of_reaction_kcal_per_mol": -29.4}
{"reaction": "CC(C)c1cccc(-c2ccccc2)c1 + C (methane) = CCC (propane) + Cc1cccc(-c2ccccc2)c1", "type": "exchange of groups with methane", "heat_of_reaction_kcal_per_mol": 3.9, "gibbs_energy_of_reaction_kcal_per_mol": 1.3}
{"reaction": "CC(C)c1cccc(-c2ccccc2)c1 + ClCl (chlorine) = CC(C)c1cc(Cl)cc(-c2ccccc2)c1 + Cl (hydrogen chloride)", "type": "chlorination of the aromatic ring", "heat_of_reaction_kcal_per_mol": -29.8, "gibbs_energy_of_reaction_kcal_per_mol": -29.3}
{"reaction": "CC(C)c1cccc(-c2ccccc2)c1 + ClCl (chlorine) = CC(C)(Cl)c1cccc(-c2ccccc2)c1 + Cl (hydrogen chloride)", "type": "chlorination of a saturated carbon", "heat_of_reaction_kcal_per_mol": -31.3, "gibbs_energy_of_reaction_kcal_per_mol": -29.9}
{"reaction": "CC(C)c1cccc(-c2ccccc2)c1 + O[N+](=O)[O-] (nitric acid) = CC(C)c1cc(-c2ccccc2)ccc1[N+](=O)[O-] + O (water)", "type": "nitration of the aromatic ring with nitric acid", "heat_of_reaction_kcal_per_mol": -27.9, "gibbs_energy_of_reaction_kcal_per_mol": -26.2}
{"reaction": "CC(C)c1cccc(-c2ccccc2)c1 + ClCl (chlorine) = CC(C)c1cccc(-c2ccccc2Cl)c1 + Cl (hydrogen chloride)", "type": "chlorination of the aromatic ring", "heat_of_reaction_kcal_per_mol": -28.0, "gibbs_energy_of_reaction_kcal_per_mol": -27.3}
{"reaction": "CC(C)c1cccc(-c2ccccc2)c1 + ClCl (chlorine) = CC(CCl)c1cccc(-c2ccccc2)c1 + Cl (hydrogen chloride)", "type": "chlorination of a saturated carbon", "heat_of_reaction_kcal_per_mol": -28.9, "gibbs_energy_of_reaction_kcal_per_mol": -28.3}
{"reaction": "CC(C)c1cccc(CCO)c1 + ClCl (chlorine) = CC(CCl)c1cccc(CCO)c1 + Cl (hydrogen chloride)", "type": "chlorination of a saturated carbon", "heat_of_reaction_kcal_per_mol": -28.6, "gibbs_energy_of_reaction_kcal_per_mol": -28.1}
{"reaction": "CC(C)c1cccc(CCO)c1 + O[N+](=O)[O-] (nitric acid) = CC(C)c1ccc([N+](=O)[O-])c(CCO)c1 + O (water)", "type": "nitration of the aromatic ring with nitric acid", "heat_of_reaction_kcal_per_mol": -28.3, "gibbs_energy_of_reaction_kcal_per_mol": -26.9}
{"reaction": "CC(C)c1cccc(CCO)c1 = CC(C)c1cccc(CC=O)c1 + [H][H] (hydrogen)", "type": "loss of hydrogen from the alcohol", "heat_of_reaction_kcal_per_mol": 18.4, "gibbs_energy_of_reaction_kcal_per_mol": 9.2}
{"reaction": "CC(C)c1cccc(CCO)c1 + ClCl (chlorine) = CC(C)c1cccc(CC(O)Cl)c1 + Cl (hydrogen chloride)", "type": "chlorination of a saturated carbon", "heat_of_reaction_kcal_per_mol": -34.4, "gibbs_energy_of_reaction_kcal_per_mol": -33.4}
{"reaction": "CC(C)c1cccc(CCO)c1 + O[N+](=O)[O-] (nitric acid) = CC(C)c1cccc(CCO)c1[N+](=O)[O-] + O (water)", "type": "nitration of the aromatic ring with nitric acid", "heat_of_reaction_kcal_per_mol": -27.0, "gibbs_energy_of_reaction_kcal_per_mol": -25.6}
{"reaction": "CC(C)c1cccc(CCO)c1 + ClCl (chlorine) = CC(C)c1cc(CCO)ccc1Cl + Cl (hydrogen chloride)", "type": "chlorination of the aromatic ring", "heat_of_reaction_kcal_per_mol": -28.9, "gibbs_energy_of_reaction_kcal_per_mol": -28.3}
{"reaction": "CC(C)c1cccc(CCO)c1 + ClCl (chlorine) = CC(C)c1cc(Cl)cc(CCO)c1 + Cl (hydrogen chloride)", "type": "chlorination of the aromatic ring", "heat_of_reaction_kcal_per_mol": -29.7, "gibbs_energy_of_reaction_kcal_per_mol": -29.2}
{"reaction": "CC(C)c1cccc(CCO)c1 + C (methane) = CCC (propane) + Cc1cccc(CCO)c1", "type": "exchange of groups with methane", "heat_of_reaction_kcal_per_mol": 3.9, "gibbs_energy_of_reaction_kcal_per_mol": 1.3}
{"reaction": "CC(C)c1cccc(N(C)C)c1 + O[N+](=O)[O-] (nitric acid) = CC(C)c1cc(N(C)C)ccc1[N+](=O)[O-] + O (water)", "type": "nitration of the aromatic ring with nitric acid", "heat_of_reaction_kcal_per_mol": -29.9, "gibbs_energy_of_reaction_kcal_per_mol": -28.3}
{"reaction": "CC(C)c1cccc(N(C)C)c1 + ClCl (chlorine) = CC(C)c1cccc(N(C)C)c1Cl + Cl (hydrogen chloride)", "type": "chlorination of the aromatic ring", "heat_of_reaction_kcal_per_mol": -27.1, "gibbs_energy_of_reaction_kcal_per_mol": -25.6}
{"reaction": "CC(C)c1cccc(N(C)C)c1 + ClCl (chlorine) = CC(CCl)c1cccc(N(C)C)c1 + Cl (hydrogen chloride)", "type": "chlorination of a saturated carbon", "heat_of_reaction_kcal_per_mol": -29.2, "gibbs_energy_of_reaction_kcal_per_mol": -28.7}
{"reaction": "CC(C)c1cccc(N(C)C)c1 + ClCl (chlorine) = CN(C)c1cccc(C(C)(C)Cl)c1 + Cl (hydrogen chloride)", "type": "chlorination of a saturated carbon", "heat_of_reaction_kcal_per_mol": -31.5, "gibbs_energy_of_reaction_kcal_per_mol": -30.2}
{"reaction": "CC(C)c1cccc(N(C)C)c1 + C (methane) = CC (ethane) + CCc1cccc(N(C)C)c1", "type": "exchange of groups with methane", "heat_of_reaction_kcal_per_mol": 3.8, "gibbs_energy_of_reaction_kcal_per_mol": 2.6}
{"reaction": "CC(C)c1cccc(N(C)C)c1 + O[N+](=O)[O-] (nitric acid) = CC(C)c1ccc([N+](=O)[O-])c(N(C)C)c1 + O (water)", "type": "nitration of the aromatic ring with nitric acid", "heat_of_reaction_kcal_per_mol": -25.2, "gibbs_energy_of_reaction_kcal_per_mol": -23.3}
{"reaction": "CC(C)c1cccc(N(C)C)c1 + ClCl (chlorine) = CC(C)c1cc(Cl)cc(N(C)C)c1 + Cl (hydrogen chloride)", "type": "chlorination of the aromatic ring", "heat_of_reaction_kcal_per_mol": -30.4, "gibbs_energy_of_reaction_kcal_per_mol": -30.0}
{"reaction": "CC(C)c1cccc(N)c1 + O[N+](=O)[O-] (nitric acid) = CC(C)c1cccc(N)c1[N+](=O)[O-] + O (water)", "type": "nitration of the aromatic ring with nitric acid", "heat_of_reaction_kcal_per_mol": -28.8, "gibbs_energy_of_reaction_kcal_per_mol": -26.8}
{"reaction": "CC(C)c1cccc(N)c1 + ClCl (chlorine) = CC(C)(Cl)c1cccc(N)c1 + Cl (hydrogen chloride)", "type": "chlorination of a saturated carbon", "heat_of_reaction_kcal_per_mol": -31.4, "gibbs_energy_of_reaction_kcal_per_mol": -30.2}
{"reaction": "CC(C)c1cccc(N)c1 + C (methane) = CCC (propane) + Cc1cccc(N)c1", "type": "exchange of groups with methane", "heat_of_reaction_kcal_per_mol": 3.8, "gibbs_energy_of_reaction_kcal_per_mol": 1.3}
{"reaction": "CC(C)c1cccc(N)c1 + ClCl (chlorine) = CC(CCl)c1cccc(N)c1 + Cl (hydrogen chloride)", "type": "chlorination of a saturated carbon", "heat_of_reaction_kcal_per_mol": -29.1, "gibbs_energy_of_reaction_kcal_per_mol": -28.6}
{"reaction": "CC(C)c1cccc(N)c1 + O[N+](=O)[O-] (nitric acid) = CC(C)c1cc(N)ccc1[N+](=O)[O-] + O (water)", "type": "nitration of the aromatic ring with nitric acid", "heat_of_reaction_kcal_per_mol": -29.3, "gibbs_energy_of_reaction_kcal_per_mol": -27.4}
{"reaction": "CC(C)c1cccc(N)c1 + ClCl (chlorine) = CC(C)c1cccc(N)c1Cl + Cl (hydrogen chloride)", "type": "chlorination of the aromatic ring", "heat_of_reaction_kcal_per_mol": -30.4, "gibbs_energy_of_reaction_kcal_per_mol": -29.3}
{"reaction": "CC(C)c1cccc(N)c1 + ClCl (chlorine) = CC(C)c1ccc(Cl)c(N)c1 + Cl (hydrogen chloride)", "type": "chlorination of the aromatic ring", "heat_of_reaction_kcal_per_mol": -30.7, "gibbs_energy_of_reaction_kcal_per_mol": -30.1}
{"reaction": "CC(C)c1cccc(N)c1 + C (methane) = CC (ethane) + CCc1cccc(N)c1", "type": "exchange of groups with methane", "heat_of_reaction_kcal_per_mol": 3.8, "gibbs_energy_of_reaction_kcal_per_mol": 2.6}
{"reaction": "CC(C)c1cccc(O)c1 + C (methane) = CC (ethane) + CCc1cccc(O)c1", "type": "exchange of groups with methane", "heat_of_reaction_kcal_per_mol": 3.8, "gibbs_energy_of_reaction_kcal_per_mol": 2.6}
{"reaction": "CC(C)c1cccc(O)c1 + O[N+](=O)[O-] (nitric acid) = CC(C)c1cc(O)cc([N+](=O)[O-])c1 + O (water)", "type": "nitration of the aromatic ring with nitric acid", "heat_of_reaction_kcal_per_mol": -31.0, "gibbs_energy_of_reaction_kcal_per_mol": -29.6}
{"reaction": "CC(C)c1cccc(O)c1 + ClCl (chlorine) = CC(C)c1cc(O)cc(Cl)c1 + Cl (hydrogen chloride)", "type": "chlorination of the aromatic ring", "heat_of_reaction_kcal_per_mol": -29.6, "gibbs_energy_of_reaction_kcal_per_mol": -29.1}
{"reaction": "CC(C)c1cccc(O)c1 + O[N+](=O)[O-] (nitric acid) = CC(C)c1cc(O)ccc1[N+](=O)[O-] + O (water)", "type": "nitration of the aromatic ring with nitric acid", "heat_of_reaction_kcal_per_mol": -28.2, "gibbs_energy_of_reaction_kcal_per_mol": -26.4}
{"reaction": "CC(C)c1cccc(O)c1 + ClCl (chlorine) = CC(C)c1cccc(O)c1Cl + Cl (hydrogen chloride)", "type": "chlorination of the aromatic ring", "heat_of_reaction_kcal_per_mol": -30.2, "gibbs_energy_of_reaction_kcal_per_mol": -29.4}
{"reaction": "CC(C)c1cccc(O)c1 + ClCl (chlorine) = CC(CCl)c1cccc(O)c1 + Cl (hydrogen chloride)", "type": "chlorination of a saturated carbon", "heat_of_reaction_kcal_per_mol": -28.9, "gibbs_energy_of_reaction_kcal_per_mol": -28.4}
{"reaction": "CC(C)c1cccc(O)c1 + ClCl (chlorine) = CC(C)(Cl)c1cccc(O)c1 + Cl (hydrogen chloride)", "type": "chlorination of a saturated carbon", "heat_of_reaction_kcal_per_mol": -31.2, "gibbs_energy_of_reaction_kcal_per_mol": -29.9}
{"reaction": "CC(C)c1cccc(S)c1 + O[N+](=O)[O-] (nitric acid) = CC(C)c1ccc([N+](=O)[O-])c(S)c1 + O (water)", "type": "nitration of the aromatic ring with nitric acid", "heat_of_reaction_kcal_per_mol": -28.0, "gibbs_energy_of_reaction_kcal_per_mol": -25.9}
{"reaction": "CC(C)c1cccc(S)c1 + ClCl (chlorine) = CC(C)(Cl)c1cccc(S)c1 + Cl (hydrogen chloride)", "type": "chlorination of a saturated carbon", "heat_of_reaction_kcal_per_mol": -30.9, "gibbs_energy_of_reaction_kcal_per_mol": -29.5}
{"reaction": "CC(C)c1cccc(S)c1 + ClCl (chlorine) = CC(C)c1cc(S)ccc1Cl + Cl (hydrogen chloride)", "type": "chlorination of the aromatic ring", "heat_of_reaction_kcal_per_mol": -28.6, "gibbs_energy_of_reaction_kcal_per_mol": -28.1}
{"reaction": "CC(C)c1cccc(S)c1 + O[N+](=O)[O-] (nitric acid) = CC(C)c1cc(S)cc([N+](=O)[O-])c1 + O (water)", "type": "nitration of the aromatic ring with nitric acid", "heat_of_reaction_kcal_per_mol": -30.6, "gibbs_energy_of_reaction_kcal_per_mol": -28.9}
{"reaction": "CC(C)c1cccc(S)c1 + C (methane) = CCC (propane) + Cc1cccc(S)c1", "type": "exchange of groups with methane", "heat_of_reaction_kcal_per_mol": 3.9, "gibbs_energy_of_reaction_kcal_per_mol": 1.4}
{"reaction": "CC(C)c1cccc(S)c1 + C (methane) = CC (ethane) + CCc1cccc(S)c1", "type": "exchange of groups with methane", "heat_of_reaction_kcal_per_mol": 3.8, "gibbs_energy_of_reaction_kcal_per_mol": 2.6}
{"reaction": "CC(C)c1cccc(S)c1 + ClCl (chlorine) = CC(CCl)c1cccc(S)c1 + Cl (hydrogen chloride)", "type": "chlorination of a saturated carbon", "heat_of_reaction_kcal_per_mol": -28.7, "gibbs_energy_of_reaction_kcal_per_mol": -28.2}
{"reaction": "CC(C)c1cccc(S)c1 + ClCl (chlorine) = CC(C)c1cc(S)cc(Cl)c1 + Cl (hydrogen chloride)", "type": "chlorination of the aromatic ring", "heat_of_reaction_kcal_per_mol": -29.5, "gibbs_energy_of_reaction_kcal_per_mol": -28.9}
{"reaction": "CCc1cccc(C=O)c1 + ClCl (chlorine) = CC(Cl)c1cccc(C=O)c1 + Cl (hydrogen chloride)", "type": "chlorination of a saturated carbon", "heat_of_reaction_kcal_per_mol": -29.9, "gibbs_energy_of_reaction_kcal_per_mol": -28.9}
{"reaction": "CCc1cccc(C=O)c1 + OO (hydrogen peroxide) = CCc1cccc(C(=O)O)c1 + O (water)", "type": "oxidation of the C(=O)-H group with hydrogen peroxide", "heat_of_reaction_kcal_per_mol": -87.2, "gibbs_energy_of_reaction_kcal_per_mol": -85.8}
{"reaction": "CCc1cccc(C=O)c1 + O[N+](=O)[O-] (nitric acid) = CCc1cc(C=O)cc([N+](=O)[O-])c1 + O (water)", "type": "nitration of the aromatic ring with nitric acid", "heat_of_reaction_kcal_per_mol": -29.7, "gibbs_energy_of_reaction_kcal_per_mol": -28.3}
{"reaction": "CCc1cccc(C=O)c1 + NO (hydroxylamine) = CCc1cccc(C=NO)c1 + O (water)", "type": "oxime formation", "heat_of_reaction_kcal_per_mol": -12.4, "gibbs_energy_of_reaction_kcal_per_mol": -11.2}
{"reaction": "CCc1cccc(C=O)c1 + [H][H] (hydrogen) = CCc1cccc(CO)c1", "type": "hydrogenation of the C=O bond", "heat_of_reaction_kcal_per_mol": -13.6, "gibbs_energy_of_reaction_kcal_per_mol": -5.4}
{"reaction": "CCc1cccc(C=O)c1 + ClCl (chlorine) = O=Cc1cccc(CCCl)c1 + Cl (hydrogen chloride)", "type": "chlorination of a saturated carbon", "heat_of_reaction_kcal_per_mol": -28.5, "gibbs_energy_of_reaction_kcal_per_mol": -28.0}
{"reaction": "CCc1cccc(C=O)c1 + O[N+](=O)[O-] (nitric acid) = CCc1ccc([N+](=O)[O-])c(C=O)c1 + O (water)", "type": "nitration of the aromatic ring with nitric acid", "heat_of_reaction_kcal_per_mol": -25.2, "gibbs_energy_of_reaction_kcal_per_mol": -23.8}
{"reaction": "CCc1cccc(C=O)c1 + CN (methylamine) = CCc1cccc(C=NC)c1 + O (water)", "type": "imine formation with methylamine", "heat_of_reaction_kcal_per_mol": -5.1, "gibbs_energy_of_reaction_kcal_per_mol": -3.8}
{"reaction": "CCc1cccc(F)c1 + ClCl (chlorine) = CCc1cc(F)cc(Cl)c1 + Cl (hydrogen chloride)", "type": "chlorination of the aromatic ring", "heat_of_reaction_kcal_per_mol": -29.0, "gibbs_energy_of_reaction_kcal_per_mol": -28.4}
{"reaction": "CCc1cccc(F)c1 + O[N+](=O)[O-] (nitric acid) = CCc1cccc(F)c1[N+](=O)[O-] + O (water)", "type": "nitration of the aromatic ring with nitric acid", "heat_of_reaction_kcal_per_mol": -23.1, "gibbs_energy_of_reaction_kcal_per_mol": -21.6}
{"reaction": "CCc1cccc(F)c1 + ClCl (chlorine) = CC(Cl)c1cccc(F)c1 + Cl (hydrogen chloride)", "type": "chlorination of a saturated carbon", "heat_of_reaction_kcal_per_mol": -29.6, "gibbs_energy_of_reaction_kcal_per_mol": -28.7}
{"reaction": "CCc1cccc(F)c1 + O[N+](=O)[O-] (nitric acid) = CCc1cc(F)cc([N+](=O)[O-])c1 + O (water)", "type": "nitration of the aromatic ring with nitric acid", "heat_of_reaction_kcal_per_mol": -29.6, "gibbs_energy_of_reaction_kcal_per_mol": -28.2}
{"reaction": "CCc1cccc(F)c1 + C (methane) = CC (ethane) + Cc1cccc(F)c1", "type": "exchange of groups with methane", "heat_of_reaction_kcal_per_mol": 2.6, "gibbs_energy_of_reaction_kcal_per_mol": 1.3}
{"reaction": "CCc1cccc(F)c1 + ClCl (chlorine) = Fc1cccc(CCCl)c1 + Cl (hydrogen chloride)", "type": "chlorination of a saturated carbon", "heat_of_reaction_kcal_per_mol": -28.6, "gibbs_energy_of_reaction_kcal_per_mol": -28.1}
{"reaction": "CCc1cccc(F)c1 + ClCl (chlorine) = CCc1cc(F)ccc1Cl + Cl (hydrogen chloride)", "type": "chlorination of the aromatic ring", "heat_of_reaction_kcal_per_mol": -29.2, "gibbs_energy_of_reaction_kcal_per_mol": -28.4}
{"reaction": "CCc1cccc(N)c1 + ClCl (chlorine) = CCc1cc(N)ccc1Cl + Cl (hydrogen chloride)", "type": "chlorination of the aromatic ring", "heat_of_reaction_kcal_per_mol": -29.8, "gibbs_energy_of_reaction_kcal_per_mol": -29.0}
{"reaction": "CCc1cccc(N)c1 + ClCl (chlorine) = CCc1cccc(N)c1Cl + Cl (hydrogen chloride)", "type": "chlorination of the aromatic ring", "heat_of_reaction_kcal_per_mol": -31.0, "gibbs_energy_of_reaction_kcal_per_mol": -30.0}
{"reaction": "CCc1cccc(N)c1 + ClCl (chlorine) = CC(Cl)c1cccc(N)c1 + Cl (hydrogen chloride)", "type": "chlorination of a saturated carbon", "heat_of_reaction_kcal_per_mol": -30.5, "gibbs_energy_of_reaction_kcal_per_mol": -29.6}
{"reaction": "CCc1cccc(N)c1 + O[N+](=O)[O-] (nitric acid) = CCc1ccc([N+](=O)[O-])c(N)c1 + O (water)", "type": "nitration of the aromatic ring with nitric acid", "heat_of_reaction_kcal_per_mol": -33.2, "gibbs_energy_of_reaction_kcal_per_mol": -31.7}
{"reaction": "CCc1cccc(N)c1 + ClCl (chlorine) = Nc1cccc(CCCl)c1 + Cl (hydrogen chloride)", "type": "chlorination of a saturated carbon", "heat_of_reaction_kcal_per_mol": -29.2, "gibbs_energy_of_reaction_kcal_per_mol": -28.8}
{"reaction": "CCc1cccc(N)c1 + C (methane) = CC (ethane) + Cc1cccc(N)c1", "type": "exchange of groups with methane", "heat_of_reaction_kcal_per_mol": 2.6, "gibbs_energy_of_reaction_kcal_per_mol": 1.3}
{"reaction": "CCc1cccc(N)c1 + O[N+](=O)[O-] (nitric acid) = CCc1cc(N)ccc1[N+](=O)[O-] + O (water)", "type": "nitration of the aromatic ring with nitric acid", "heat_of_reaction_kcal_per_mol": -30.3, "gibbs_energy_of_reaction_kcal_per_mol": -28.3}